## Effects of one substituent, computed (isolated molecules, 298.15 K, ±0.02 eV)

### Bond dissociation enthalpy

| substituent | molecule | product | bond dissociation enthalpy (eV) |
| --- | --- | --- | --- |
| amino | NCCC(Cl)Cl | [CH2]N + [CH2]C(Cl)Cl | 3.657 |
| tert-butyl | CC(C)(C)CCC(Cl)Cl | [CH2]C(C)(C)C + [CH2]C(Cl)Cl | 3.923 |
| 2-hydroxyethyl | OCCCCC(Cl)Cl | [CH2]CCO + [CH2]C(Cl)Cl | 3.939 |
| H | CCC(Cl)Cl | [CH3] + [CH2]C(Cl)Cl | 3.952 |
| hydroxymethyl | OCCCC(Cl)Cl | [CH2]CO + [CH2]C(Cl)Cl | 3.955 |
| difluoromethyl | FC(F)CCC(Cl)Cl | [CH2]C(F)F + [CH2]C(Cl)Cl | 4.019 |
| fluoro | FCCC(Cl)Cl | [CH2]F + [CH2]C(Cl)Cl | 4.021 |

| substituent | molecule | product | bond dissociation enthalpy (eV) |
| --- | --- | --- | --- |
| vinyl | C=CCB(C)C | [CH2]C=C + C[B]C | 3.795 |
| 4-cyanophenyl | CB(C)Cc1ccc(C#N)cc1 | C[B]C + [CH2]c1ccc(C#N)cc1 | 3.927 |
| phenyl | CB(C)Cc1ccccc1 | C[B]C + [CH2]c1ccccc1 | 3.927 |
| 4-fluorophenyl | CB(C)Cc1ccc(F)cc1 | C[B]C + [CH2]c1ccc(F)cc1 | 3.928 |
| 4-nitrophenyl | CB(C)Cc1ccc([N+](=O)[O-])cc1 | C[B]C + [CH2]c1ccc([N+](=O)[O-])cc1 | 3.934 |
| ethynyl | C#CCB(C)C | C#C[CH2] + C[B]C | 4.024 |
| amino | CB(C)CN | C[B]C + [CH2]N | 4.036 |
| mercapto | CB(C)CS | C[B]C + [CH2]S | 4.236 |
| acetyl | CB(C)CC(C)=O | C[B]C + [CH2]C(C)=O | 4.251 |
| cyclopropyl | CB(C)CC1CC1 | C[B]C + [CH2]C1CC1 | 4.259 |
| cyano | CB(C)CC#N | C[B]C + [CH2]C#N | 4.273 |
| cyclobutyl | CB(C)CC1CCC1 | C[B]C + [CH2]C1CCC1 | 4.346 |
| carbamoyl | CB(C)CC(N)=O | C[B]C + [CH2]C(N)=O | 4.358 |
| chloro | CB(C)CCl | C[B]C + [CH2]Cl | 4.377 |
| aminomethyl | CB(C)CCN | C[B]C + [CH2]CN | 4.401 |
| fluoro | CB(C)CF | C[B]C + [CH2]F | 4.425 |
| trifluoromethoxy | CB(C)COC(F)(F)F | C[B]C + [CH2]OC(F)(F)F | 4.469 |
| cyanomethyl | CB(C)CCC#N | C[B]C + [CH2]CC#N | 4.472 |
| bromo | CB(C)CBr | C[B]C + [CH2]Br | 4.474 |
| nitro | CB(C)C[N+](=O)[O-] | C[B]C + [CH2][N+](=O)[O-] | 4.565 |

### Deprotonation enthalpy

| substituent | molecule | product | deprotonation enthalpy (eV) |
| --- | --- | --- | --- |
| carbamoyl | COC(=O)CCCCC(N)=O | COC(=O)[CH-]CCCC(N)=O | 15.408 |
| nitro | COC(=O)CCCC[N+](=O)[O-] | COC(=O)[CH-]CCC[N+](=O)[O-] | 15.587 |
| methylsulfonyl | COC(=O)CCCCS(C)(=O)=O | COC(=O)[CH-]CCCS(C)(=O)=O | 15.612 |
| cyano | COC(=O)CCCCC#N | COC(=O)[CH-]CCCC#N | 15.613 |
| hydroxymethyl | COC(=O)CCCCCO | COC(=O)[CH-]CCCCO | 15.659 |
| formyl | COC(=O)CCCCC=O | COC(=O)[CH-]CCCC=O | 15.756 |
| acetyl | COC(=O)CCCCC(C)=O | COC(=O)[CH-]CCCC(C)=O | 15.799 |
| trifluoromethyl | COC(=O)CCCCC(F)(F)F | COC(=O)[CH-]CCCC(F)(F)F | 15.811 |
| mercapto | COC(=O)CCCCS | COC(=O)[CH-]CCCS | 15.860 |
| fluoro | COC(=O)CCCCF | COC(=O)[CH-]CCCF | 15.863 |
| bromo | COC(=O)CCCCBr | COC(=O)[CH-]CCCBr | 15.909 |
| methylthio | COC(=O)CCCCSC | COC(=O)[CH-]CCCSC | 15.927 |
| benzyl | COC(=O)CCCCCc1ccccc1 | COC(=O)[CH-]CCCCc1ccccc1 | 15.929 |
| acetoxy | COC(=O)CCCCOC(C)=O | COC(=O)[CH-]CCCOC(C)=O | 15.933 |
| carboxy | COC(=O)CCCCC(=O)O | COC(=O)[CH-]CCCC(=O)O | 15.939 |
| ethynyl | C#CCCCCC(=O)OC | C#CCCC[CH-]C(=O)OC | 15.997 |
| vinyl | C=CCCCCC(=O)OC | C=CCCC[CH-]C(=O)OC | 16.060 |
| methyl | CCCCCC(=O)OC | CCCC[CH-]C(=O)OC | 16.075 |
| ethyl | CCCCCCC(=O)OC | CCCCC[CH-]C(=O)OC | 16.096 |
| H | CCCCC(=O)OC | CCC[CH-]C(=O)OC | 16.106 |